Calculated proton affinities of O=Cc1nccc(C(=O)O)n1 (isolated molecules, 298.15 K, from a machine-learned potential, ±0.5 kcal/mol)

| ion formed | atom | proton affinity (kcal/mol) |
| --- | --- | --- |
| O=Cc1nccc(C(=O)O)[nH+]1 | N | 208.7 |
| O=Cc1nc(C(=O)O)cc[nH+]1 | N | 206.1 |
| O=C(O)c1ccnc(C=[OH+])n1 | O | 191.1 |
| O=Cc1nccc(C(O)=[OH+])n1 | O | 191.0 |